## Computed isomers (isolated molecules, 298.15 K)

### C17H31N3O2S (±1.4 kJ/mol)

isomer                                                    relative enthalpy (kJ/mol)
C=CN(C(=O)N[C@@H]1CNC[C@@H](S)C1)[C@]1(CCO)CCCC[C@H]1C    17
C=CN(C(=O)N[C@@H]1CNC[C@@H](S)C1)[C@@]1(CCO)CCCC[C@@H]1C  0
C=CN(C(=O)N[C@@H]1CNC[C@@H](S)C1)[C@]1(CCO)CCCC[C@@H]1C   22
C=CN(C(=O)N[C@@H]1CNC[C@@H](S)C1)[C@@]1(CCO)CCCC[C@H]1C   15

### C14H16O2 (±3 kJ/mol)

isomer                               relative enthalpy (kJ/mol)
C=C(/C=C/CC(C)=O)c1ccc(OC)cc1        125
COC(=O)[C@@H]1C=CCC[C@H]1c1ccccc1    0
C=C[C@H](C[C@H](C=C)C(=O)O)c1ccccc1  49

### C6H13NOSi (±0.8 kJ/mol)

isomer                        relative enthalpy (kJ/mol)
C[Si](C)(C)[N@@]1C[C@@H]1C=O  0
C[Si](C)(C)[N@@]1C[C@H]1C=O   8

### C12H14ClFN4O3S2 (±1.4 kJ/mol)

isomer                                                     relative enthalpy (kJ/mol)
CO[C@@H]1[C@](C)(F)[C@]1(Cl)Cc1cscc1NS(=O)(=O)c1ncn[nH]1   4
CO[C@@H]1[C@](C)(F)[C@@]1(Cl)Cc1cscc1NS(=O)(=O)c1ncn[nH]1  22
CO[C@@H]1[C@@](C)(F)[C@]1(Cl)Cc1cscc1NS(=O)(=O)c1ncn[nH]1  7
CO[C@H]1[C@](C)(F)[C@]1(Cl)Cc1cscc1NS(=O)(=O)c1ncn[nH]1    0

### C4H9NS (±0.7 kJ/mol)

isomer     relative enthalpy (kJ/mol)
CC/N=C/CS  0
CC/N=C\CS  19

### C8H11ClO3 (±0.9 kJ/mol)

isomer                         relative enthalpy (kJ/mol)
CC(=O)CC(=O)/C=C/[C@@H](O)CCl  0
CC(=O)CC(=O)/C=C\[C@@H](O)CCl  4

### C10H11F3N2OS (±1.1 kJ/mol)

isomer                                 relative enthalpy (kJ/mol)
O=C(C[C@@]1(CC(F)F)C[C@@H]1F)Nc1nccs1  4
O=C(C[C@@]1(CC(F)F)C[C@H]1F)Nc1nccs1   0

### C8H12N2O2 (±2 kJ/mol)

isomer                    relative enthalpy (kJ/mol)
CC(=O)CCC(=O)NCCC#N       0
C=C(C)/C=N/C(=O)CNC(C)=O  57
NCCNC(=O)Cc1ccco1         64